# Computed reaction thermochemistry (isolated molecules, 298.15 K, from a machine-learned potential, ±3 kJ/mol)

reaction,heat of reaction (kJ/mol),Gibbs energy of reaction (kJ/mol)
Nc1ccc(C=CCO)cc1 + methane (C) → allyl alcohol (C=CCO) + Cc1ccc(N)cc1,34,23
Nc1ccc(C=CCO)cc1 + hydrogen bromide (Br) → Nc1ccc(CC(Br)CO)cc1,-72,-24
Nc1ccc(C=CCO)cc1 → Nc1ccc(C=CC=O)cc1 + hydrogen ([H][H]),51,16
Nc1ccc(C=CCO)cc1 + hydrogen bromide (Br) → Nc1ccc(C(Br)CCO)cc1,-64,-17